Bonds broken and formed, computed (isolated molecules, 298.15 K, bond dissociation enthalpies in kcal/mol, machine-learned potential, ±0.6 kcal/mol):

OCCC1CCC(B(O)O)C1B(O)O + ClCl → OCCC1(Cl)CCC(B(O)O)C1B(O)O + Cl
Broken: C-H in OCCC1CCC(B(O)O)C1B(O)O 99.6, Cl-Cl in ClCl 57.8
Formed: C-Cl in OCCC1(Cl)CCC(B(O)O)C1B(O)O 86.8, H-Cl in Cl 103.0
ΔH = 157.4 - 189.8 = -32.4 kcal/mol